## Reaction thermochemistry, computed (gas phase, 298.15 K, from a machine-learned potential, ±0.6 kcal/mol)

reaction: type | heat of reaction (kcal/mol) | ΔG (kcal/mol)
- C[SiH2]c1ccccc1 + chlorine, ClCl -> ClC[SiH2]c1ccccc1 + hydrogen chloride, Cl: chlorination of a saturated carbon | -24.5 | -23.8
- C[SiH2]c1ccccc1 + nitric acid, O[N+](=O)[O-] -> C[SiH2]c1ccc([N+](=O)[O-])cc1 + water, O: nitration of the aromatic ring with nitric acid | -30.4 | -29.1
- C[SiH2]c1ccccc1 + chlorine, ClCl -> C[SiH2]c1cccc(Cl)c1 + hydrogen chloride, Cl: chlorination of the aromatic ring | -29.6 | -29.1
- C[SiH2]c1ccccc1 + chlorine, ClCl -> C[SiH2]c1ccc(Cl)cc1 + hydrogen chloride, Cl: chlorination of the aromatic ring | -29.6 | -29.2
- C[SiH2]c1ccccc1 + nitric acid, O[N+](=O)[O-] -> C[SiH2]c1cccc([N+](=O)[O-])c1 + water, O: nitration of the aromatic ring with nitric acid | -30.6 | -29.2